## Conformers (computed, isolated molecules, atoms numbered as in the SMILES, hydrogens last, ±0.1 kcal/mol)

### COC[C@H]1CC[C@@H](c2ccc(C#N)cc2)C1=O

{"conformer": "1", "shape": "C1-O2-C3-C4 -176°; O2-C3-C4-C5 -56°; C6-C7-C8-C9 -112°", "energy_above_the_lowest_kcal_per_mol": 0.00}
{"conformer": "2", "shape": "C1-O2-C3-C4 -174°; O2-C3-C4-C5 -54°; C6-C7-C8-C9 2°", "energy_above_the_lowest_kcal_per_mol": 0.89}
{"conformer": "3", "shape": "C1-O2-C3-C4 -175°; O2-C3-C4-C5 -54°; C6-C7-C8-C9 -92°", "energy_above_the_lowest_kcal_per_mol": 1.02}
{"conformer": "4", "shape": "C1-O2-C3-C4 -172°; O2-C3-C4-C5 -56°; C6-C7-C8-C9 6°", "energy_above_the_lowest_kcal_per_mol": 1.11}

### CC(=O)C[P@](C)c1cnnc(C(=O)Oc2cccnn2)c1

{"conformer": "1", "shape": "C1-C2-C4-P5 92°; C2-C4-P5-C6 46°; C4-P5-C7-C8 -74°; N10-C11-C12-O13 -148°; C11-C12-O14-C15 39°", "energy_above_the_lowest_kcal_per_mol": 0.00}
{"conformer": "2", "shape": "C1-C2-C4-P5 -91°; C2-C4-P5-C6 -78°; C4-P5-C7-C8 -134°; N10-C11-C12-O13 -152°; C11-C12-O14-C15 42°", "energy_above_the_lowest_kcal_per_mol": 2.29}
{"conformer": "3", "shape": "C1-C2-C4-P5 -90°; C2-C4-P5-C6 -77°; C4-P5-C7-C8 -70°; N10-C11-C12-O13 -171°; C11-C12-O14-C15 174°", "energy_above_the_lowest_kcal_per_mol": 2.44}
{"conformer": "4", "shape": "C1-C2-C4-P5 -89°; C2-C4-P5-C6 -74°; C4-P5-C7-C8 168°; N10-C11-C12-O13 -174°; C11-C12-O14-C15 176°", "energy_above_the_lowest_kcal_per_mol": 2.84}
{"conformer": "5", "shape": "C1-C2-C4-P5 -88°; C2-C4-P5-C6 -75°; C4-P5-C7-C8 56°; N10-C11-C12-O13 173°; C11-C12-O14-C15 -175°", "energy_above_the_lowest_kcal_per_mol": 3.32}

### CN(/C=C/CC(=O)O)C[N+](=O)[O-]

{"conformer": "1", "shape": "C1-N2-C3-C4 153°; C3-C4-C5-C6 -119°; C4-C5-C6-O7 -2°; C5-C6-O8-H20 179°; C1-N2-C9-N10 -80°", "energy_above_the_lowest_kcal_per_mol": 0.00}
{"conformer": "2", "shape": "C1-N2-C3-C4 5°; C3-C4-C5-C6 -124°; C4-C5-C6-O7 -10°; C5-C6-O8-H20 178°; C1-N2-C9-N10 70°", "energy_above_the_lowest_kcal_per_mol": 0.34}
{"conformer": "3", "shape": "C1-N2-C3-C4 -6°; C3-C4-C5-C6 -133°; C4-C5-C6-O7 -18°; C5-C6-O8-H20 178°; C1-N2-C9-N10 -73°", "energy_above_the_lowest_kcal_per_mol": 0.64}
{"conformer": "4", "shape": "C1-N2-C3-C4 -5°; C3-C4-C5-C6 111°; C4-C5-C6-O7 -114°; C5-C6-O8-H20 -179°; C1-N2-C9-N10 -72°", "energy_above_the_lowest_kcal_per_mol": 0.75}

### CN(/C=C\CC(=O)O)C[N+](=O)[O-]

{"conformer": "1", "shape": "C1-N2-C3-C4 151°; C3-C4-C5-C6 105°; C4-C5-C6-O7 -91°; C5-C6-O8-H20 -177°; C1-N2-C9-N10 66°", "energy_above_the_lowest_kcal_per_mol": 0.00}
{"conformer": "2", "shape": "C1-N2-C3-C4 156°; C3-C4-C5-C6 90°; C4-C5-C6-O7 -88°; C5-C6-O8-H20 -177°; C1-N2-C9-N10 -76°", "energy_above_the_lowest_kcal_per_mol": 0.15}
{"conformer": "3", "shape": "C1-N2-C3-C4 -5°; C3-C4-C5-C6 -92°; C4-C5-C6-O7 98°; C5-C6-O8-H20 177°; C1-N2-C9-N10 -76°", "energy_above_the_lowest_kcal_per_mol": 2.15}

### O[C@H]1CCCN[C@@]1(OCc1nnns1)C(F)(F)F

{"conformer": "1", "shape": "H19-O1-C2-C3 180°; N6-C7-O8-C9 59°; C7-O8-C9-C10 -156°; O8-C9-C10-N11 -176°; N6-C7-C15-F16 -160°; O1 on C2 equatorial; O8 on C7 equatorial; C15 on C7 axial", "energy_above_the_lowest_kcal_per_mol": 0.00}
{"conformer": "2", "shape": "H19-O1-C2-C3 179°; N6-C7-O8-C9 60°; C7-O8-C9-C10 -159°; O8-C9-C10-N11 -168°; N6-C7-C15-F16 -40°; O1 on C2 equatorial; O8 on C7 equatorial; C15 on C7 axial", "energy_above_the_lowest_kcal_per_mol": 0.00}
{"conformer": "3", "shape": "H19-O1-C2-C3 179°; N6-C7-O8-C9 59°; C7-O8-C9-C10 -151°; O8-C9-C10-N11 -170°; N6-C7-C15-F16 -40°; O1 on C2 equatorial; O8 on C7 equatorial; C15 on C7 axial", "energy_above_the_lowest_kcal_per_mol": 0.02}
{"conformer": "4", "shape": "H19-O1-C2-C3 178°; N6-C7-O8-C9 50°; C7-O8-C9-C10 -152°; O8-C9-C10-N11 -164°; N6-C7-C15-F16 74°", "energy_above_the_lowest_kcal_per_mol": 1.33}
{"conformer": "5", "shape": "H19-O1-C2-C3 176°; N6-C7-O8-C9 55°; C7-O8-C9-C10 -81°; O8-C9-C10-N11 -32°; N6-C7-C15-F16 -36°; O1 on C2 equatorial; O8 on C7 equatorial; C15 on C7 axial", "energy_above_the_lowest_kcal_per_mol": 1.42}

### CC[C@H]1CCC=C1c1ccc(N)cc1

{"conformer": "1", "shape": "C1-C2-C3-C4 -59°; C6-C7-C8-C9 23°; C10-C11-N12-H28 -28°", "energy_above_the_lowest_kcal_per_mol": 0.00}
{"conformer": "2", "shape": "C1-C2-C3-C4 74°; C6-C7-C8-C9 19°; C10-C11-N12-H28 -28°", "energy_above_the_lowest_kcal_per_mol": 0.01}
{"conformer": "3", "shape": "C1-C2-C3-C4 63°; C6-C7-C8-C9 -143°; C10-C11-N12-H28 27°", "energy_above_the_lowest_kcal_per_mol": 0.14}
{"conformer": "4", "shape": "C1-C2-C3-C4 64°; C6-C7-C8-C9 36°; C10-C11-N12-H28 156°", "energy_above_the_lowest_kcal_per_mol": 0.14}
{"conformer": "5", "shape": "C1-C2-C3-C4 -69°; C6-C7-C8-C9 -146°; C10-C11-N12-H28 -156°", "energy_above_the_lowest_kcal_per_mol": 0.51}